# Geometry (calculated, gas phase, Å, at the energy minimum)

21
C7H12OS
C -0.89 2.61 -1.04
H -1.05 -1.40 2.14
H -1.85 2.14 -0.90
H -1.36 -1.10 -0.91
H 1.98 -1.06 1.78
H 0.80 -1.99 -0.22
C -0.53 -2.08 1.46
S 0.75 -0.43 -2.79
H 0.11 -2.73 2.05
C -0.64 -0.44 -0.43
C 0.11 0.30 -1.49
C 0.28 1.77 -1.34
C 1.34 -0.43 1.16
H -0.89 3.63 -1.41
H 1.97 0.10 0.45
H -1.18 0.26 0.22
H 1.10 2.20 -1.90
O 0.08 2.33 -0.04
H -1.28 -2.70 0.96
C 0.29 -1.29 0.45
H 0.85 0.31 1.80

Structure: CC(C)CC(=S)[C@H]1CO1